## Computed reaction thermochemistry (gas phase, 298.15 K, ±3 kJ/mol)

| reaction | type | ΔH (kJ/mol) |
| --- | --- | --- |
| CC(OC(F)(F)F)C(Br)[Si](C)(C)C -> CC(=C[Si](C)(C)C)OC(F)(F)F + Br | reverse of the addition of hydrogen bromide to the C=C bond | 58 |
| CC(=C[Si](C)(C)CCl)OC(F)(F)F + Cl -> CC(=C[Si](C)(C)C)OC(F)(F)F + ClCl | reverse of the chlorination of a saturated carbon | 107 |
| CC(Cl)(C[Si](C)(C)C)OC(F)(F)F -> CC(=C[Si](C)(C)C)OC(F)(F)F + Cl | reverse of the addition of hydrogen chloride to the C=C bond | 49 |
| CC(O)(C[Si](C)(C)C)OC(F)(F)F -> CC(=C[Si](C)(C)C)OC(F)(F)F + O | reverse of the addition of water to the C=C bond | 64 |
| CC(OC(F)(F)F)C(O)[Si](C)(C)C -> CC(=C[Si](C)(C)C)OC(F)(F)F + O | reverse of the addition of water to the C=C bond | 19 |
| CC(OC(F)(F)F)C(Cl)[Si](C)(C)C -> CC(=C[Si](C)(C)C)OC(F)(F)F + Cl | reverse of the addition of hydrogen chloride to the C=C bond | 47 |
| CC(C[Si](C)(C)C)OC(F)(F)F -> CC(=C[Si](C)(C)C)OC(F)(F)F + [H][H] | reverse of the hydrogenation of the C=C bond | 117 |
| CC(Br)(C[Si](C)(C)C)OC(F)(F)F -> CC(=C[Si](C)(C)C)OC(F)(F)F + Br | reverse of the addition of hydrogen bromide to the C=C bond | 52 |
| COC(=O)c1ccnc(C(=O)OCCl)n1 + Cl -> COC(=O)c1ccnc(C(=O)OC)n1 + ClCl | reverse of the chlorination of a saturated carbon | 110 |
| COC(=O)c1ccnc(C)n1 + COC=O -> COC(=O)c1ccnc(C(=O)OC)n1 + C | reverse of the exchange of groups with methane | 1 |
| COC(=O)c1ncc([N+](=O)[O-])c(C(=O)OC)n1 + O -> COC(=O)c1ccnc(C(=O)OC)n1 + O[N+](=O)[O-] | reverse of the nitration of the aromatic ring with nitric acid | 84 |
| COC(=O)c1ncc(Cl)c(C(=O)OC)n1 + Cl -> COC(=O)c1ccnc(C(=O)OC)n1 + ClCl | reverse of the chlorination of the aromatic ring | 98 |
| CO + COC(=O)c1nccc(C(=O)O)n1 -> COC(=O)c1ccnc(C(=O)OC)n1 + O | reverse of the hydrolysis of the C(=O)-O bond | -8 |
| COC(=O)c1nccc(C(=O)OCCl)n1 + Cl -> COC(=O)c1ccnc(C(=O)OC)n1 + ClCl | reverse of the chlorination of a saturated carbon | 114 |
| COC(=O)c1cc(Cl)nc(C(=O)OC)n1 + Cl -> COC(=O)c1ccnc(C(=O)OC)n1 + ClCl | reverse of the chlorination of the aromatic ring | 125 |
| COC(=O)c1nccc(C)n1 + COC=O -> COC(=O)c1ccnc(C(=O)OC)n1 + C | reverse of the exchange of groups with methane | -13 |